**Conformers (calculated, gas phase, atoms numbered as in the SMILES, hydrogens last, from a machine-learned potential, ±0.1 kcal/mol)**

C#CC/C=C\C=C\C(=O)O:

conformer: shape, relative energy (kcal/mol)
- 1: C2-C3-C4-C5 -126°; C4-C5-C6-C7 -179°; C6-C7-C8-O9 -1°; C7-C8-O10-H18 180°, 0.00
- 2: C2-C3-C4-C5 -118°; C4-C5-C6-C7 180°; C6-C7-C8-O9 179°; C7-C8-O10-H18 180°, 0.43
- 3: C2-C3-C4-C5 -144°; C4-C5-C6-C7 -36°; C6-C7-C8-O9 -1°; C7-C8-O10-H18 -180°, 2.92
- 4: C2-C3-C4-C5 -99°; C4-C5-C6-C7 38°; C6-C7-C8-O9 -179°; C7-C8-O10-H18 -180°, 2.92
- 5: C2-C3-C4-C5 -143°; C4-C5-C6-C7 -37°; C6-C7-C8-O9 180°; C7-C8-O10-H18 180°, 3.27

C=C[C@H]1CCCN[C@]2(OC)CCO[C@@H]12:

- 1: C1-C2-C3-C4 110°; N7-C8-O9-C10 -60°, 0.00
- 2: C1-C2-C3-C4 110°; N7-C8-O9-C10 -61°, 1.19
- 3: C1-C2-C3-C4 16°; N7-C8-O9-C10 -61°, 2.14
- 4: C1-C2-C3-C4 5°; N7-C8-O9-C10 -166°, 2.59

C=C[C@H]1CCCN[C@@]2(OC)CCO[C@H]12:

- 1: C1-C2-C3-C4 -7°; N7-C8-O9-C10 62°, 0.00
- 2: C1-C2-C3-C4 121°; N7-C8-O9-C10 62°, 0.24
- 3: C1-C2-C3-C4 -131°; N7-C8-O9-C10 62°, 0.41
- 4: C1-C2-C3-C4 122°; N7-C8-O9-C10 61°, 1.10